Computed effects of one substituent (gas phase, 298.15 K, ±0.5 kcal/mol)

Bond dissociation enthalpy

substituent: molecule | product | bond dissociation enthalpy (kcal/mol)
- diazomethyl: COC(=O)CC=[N+]=[N-] | COC(=O)[CH]C=[N+]=[N-] + [H] | 75.8
- 2-thienyl: COC(=O)Cc1cccs1 | COC(=O)[CH]c1cccs1 + [H] | 79.9
- 4-methylphenyl: COC(=O)Cc1ccc(C)cc1 | COC(=O)[CH]c1ccc(C)cc1 + [H] | 83.6
- 4-chlorophenyl: COC(=O)Cc1ccc(Cl)cc1 | COC(=O)[CH]c1ccc(Cl)cc1 + [H] | 83.8
- phenyl: COC(=O)Cc1ccccc1 | COC(=O)[CH]c1ccccc1 + [H] | 84.2
- 4-(trifluoromethyl)phenyl: COC(=O)Cc1ccc(C(F)(F)F)cc1 | COC(=O)[CH]c1ccc(C(F)(F)F)cc1 + [H] | 84.7
- phosphonooxy: COC(=O)COP(=O)(O)O | COC(=O)[CH]OP(=O)(O)O + [H] | 92.6
- oxiranyl: COC(=O)CC1CO1 | COC(=O)[CH]C1CO1 + [H] | 92.7
- acetoxy: COC(=O)COC(C)=O | COC(=O)[CH]OC(C)=O + [H] | 93.1
- isopropyl: COC(=O)CC(C)C | COC(=O)[CH]C(C)C + [H] | 94.5
- hydroxymethyl: COC(=O)CCO | COC(=O)[CH]CO + [H] | 96.3
- dimethylphosphoryl: COC(=O)CP(C)(C)=O | COC(=O)[CH]P(C)(C)=O + [H] | 97.3

- amino: CS(=O)(=O)c1cccc(C(=O)CN)c1 | CS(=O)(=O)c1cccc(C(=O)[CH]N)c1 + [H] | 74.3
- dimethylamino: CN(C)CC(=O)c1cccc(S(C)(=O)=O)c1 | CN(C)[CH]C(=O)c1cccc(S(C)(=O)=O)c1 + [H] | 76.1
- ethynyl: C#CCC(=O)c1cccc(S(C)(=O)=O)c1 | C#C[CH]C(=O)c1cccc(S(C)(=O)=O)c1 + [H] | 84.9
- cyano: CS(=O)(=O)c1cccc(C(=O)CC#N)c1 | CS(=O)(=O)c1cccc(C(=O)[CH]C#N)c1 + [H] | 90.5
- fluoro: CS(=O)(=O)c1cccc(C(=O)CF)c1 | CS(=O)(=O)c1cccc(C(=O)[CH]F)c1 + [H] | 90.9
- methyl: CCC(=O)c1cccc(S(C)(=O)=O)c1 | C[CH]C(=O)c1cccc(S(C)(=O)=O)c1 + [H] | 91.1
- ethyl: CCCC(=O)c1cccc(S(C)(=O)=O)c1 | CC[CH]C(=O)c1cccc(S(C)(=O)=O)c1 + [H] | 91.6
- bromo: CS(=O)(=O)c1cccc(C(=O)CBr)c1 | CS(=O)(=O)c1cccc(C(=O)[CH]Br)c1 + [H] | 91.9
- carboxy: CS(=O)(=O)c1cccc(C(=O)CC(=O)O)c1 | CS(=O)(=O)c1cccc(C(=O)[CH]C(=O)O)c1 + [H] | 92.0
- aminomethyl: CS(=O)(=O)c1cccc(C(=O)CCN)c1 | CS(=O)(=O)c1cccc(C(=O)[CH]CN)c1 + [H] | 93.4
- hydroxymethyl: CS(=O)(=O)c1cccc(C(=O)CCO)c1 | CS(=O)(=O)c1cccc(C(=O)[CH]CO)c1 + [H] | 93.7
- trifluoromethyl: CS(=O)(=O)c1cccc(C(=O)CC(F)(F)F)c1 | CS(=O)(=O)c1cccc(C(=O)[CH]C(F)(F)F)c1 + [H] | 98.5

Deprotonation enthalpy

substituent: molecule | product | deprotonation enthalpy (kcal/mol)
- methylsulfonyl: CS(=O)(=O)CNC(=O)C(N)CN | CS(=O)(=O)CNC(=O)[C-](N)CN | 358.9
- carbamoyl: NCC(N)C(=O)NCC(N)=O | NC[C-](N)C(=O)NCC(N)=O | 362.9
- cyano: N#CCNC(=O)C(N)CN | N#CCNC(=O)[C-](N)CN | 364.6
- acetoxy: CC(=O)OCNC(=O)C(N)CN | CC(=O)OCNC(=O)[C-](N)CN | 367.9
- mercapto: NCC(N)C(=O)NCS | NC[C-](N)C(=O)NCS | 368.6
- methylthio: CSCNC(=O)C(N)CN | CSCNC(=O)[C-](N)CN | 370.5
- dimethylphosphino: CP(C)CNC(=O)C(N)CN | CP(C)CNC(=O)[C-](N)CN | 372.5
- ethynyl: C#CCNC(=O)C(N)CN | C#CCNC(=O)[C-](N)CN | 372.6
- aminomethyl: NCCNC(=O)C(N)CN | NCCNC(=O)[C-](N)CN | 372.9
- benzyl: NCC(N)C(=O)NCCc1ccccc1 | NC[C-](N)C(=O)NCCc1ccccc1 | 374.2
- tert-butyl: CC(C)(C)CNC(=O)C(N)CN | CC(C)(C)CNC(=O)[C-](N)CN | 375.6
- H: CNC(=O)C(N)CN | CNC(=O)[C-](N)CN | 377.7